Computed conformers (isolated molecules, atoms numbered as in the SMILES, hydrogens last, machine-learned potential, ±0.1 kcal/mol)

COc1ccc(CO)s1:

conformer: shape | energy above the lowest (kcal/mol)
1: C1-O2-C3-C4 -1°; C5-C6-C7-O8 118°; C6-C7-O8-H17 -49° | 0.00
2: C1-O2-C3-C4 176°; C5-C6-C7-O8 116°; C6-C7-O8-H17 -50° | 0.65
3: C1-O2-C3-C4 0°; C5-C6-C7-O8 -91°; C6-C7-O8-H17 -50° | 0.88
4: C1-O2-C3-C4 178°; C5-C6-C7-O8 87°; C6-C7-O8-H17 48° | 1.70
5: C1-O2-C3-C4 0°; C5-C6-C7-O8 0°; C6-C7-O8-H17 179° | 2.58

c1ccc(C[C@H]2C[N@]2C2CC2)cc1:

1: C3-C4-C5-C6 -98°; C4-C5-C6-C7 -147°; C7-N8-C9-C10 -177° | 0.00
2: C3-C4-C5-C6 84°; C4-C5-C6-C7 -147°; C7-N8-C9-C10 -176° | 0.01
3: C3-C4-C5-C6 -104°; C4-C5-C6-C7 -153°; C7-N8-C9-C10 178° | 0.11
4: C3-C4-C5-C6 -88°; C4-C5-C6-C7 91°; C7-N8-C9-C10 -179° | 0.87
5: C3-C4-C5-C6 76°; C4-C5-C6-C7 -151°; C7-N8-C9-C10 -53° | 1.40

c1ccc(C[C@H]2C[N@@]2C2CC2)cc1:

1: C3-C4-C5-C6 -91°; C4-C5-C6-C7 94°; C7-N8-C9-C10 -118° | 0.00
2: C3-C4-C5-C6 -93°; C4-C5-C6-C7 97°; C7-N8-C9-C10 172° | 0.03
3: C3-C4-C5-C6 -112°; C4-C5-C6-C7 -166°; C7-N8-C9-C10 -174° | 0.38

O/C(=C\Cl)CC1CCC1:

1: H10-O1-C2-C3 0°; O1-C2-C5-C6 64°; C2-C5-C6-C7 173° | 0.00
2: H10-O1-C2-C3 0°; O1-C2-C5-C6 -66°; C2-C5-C6-C7 70° | 0.53
3: H10-O1-C2-C3 0°; O1-C2-C5-C6 177°; C2-C5-C6-C7 -175° | 0.63
4: H10-O1-C2-C3 0°; O1-C2-C5-C6 66°; C2-C5-C6-C7 74° | 0.71
5: H10-O1-C2-C3 0°; O1-C2-C5-C6 -77°; C2-C5-C6-C7 -54° | 1.23

C[C@H](CCl)[C@H]1CC[C@]2(S(C)(=O)=O)CC[C@@H](NN)[C@@H]2C1:

1: C1-C2-C3-Cl4 175°; C1-C2-C5-C6 -67°; C7-C8-S9-C10 -178°; C14-C15-N16-N17 -68°; C15-N16-N17-H40 -87°; C2 on C5 equatorial; S9 on C8 axial; C13 on C8 equatorial; C15 on C18 axial | 0.00
2: C1-C2-C3-Cl4 68°; C1-C2-C5-C6 72°; C7-C8-S9-C10 -60°; C14-C15-N16-N17 -62°; C15-N16-N17-H40 30°; C2 on C5 equatorial; S9 on C8 axial; C13 on C8 equatorial; C15 on C18 axial | 0.03
3: C1-C2-C3-Cl4 66°; C1-C2-C5-C6 -67°; C7-C8-S9-C10 -176°; C14-C15-N16-N17 69°; C15-N16-N17-H40 -148°; C2 on C5 equatorial; S9 on C8 axial; C13 on C8 equatorial; C15 on C18 axial | 0.37
4: C1-C2-C3-Cl4 174°; C1-C2-C5-C6 -67°; C7-C8-S9-C10 -177°; C14-C15-N16-N17 -66°; C15-N16-N17-H40 -152°; C2 on C5 equatorial; S9 on C8 axial; C13 on C8 equatorial; C15 on C18 axial | 0.46
5: C1-C2-C3-Cl4 171°; C1-C2-C5-C6 -77°; C7-C8-S9-C10 -59°; C14-C15-N16-N17 -56°; C15-N16-N17-H40 96°; hydrogen bond N16-H···O12 2.07 Å | 1.34

C[C@H](CCl)[C@@H]1CC[C@@]2(S(C)(=O)=O)CC[C@H](NN)[C@@H]2C1:

1: C1-C2-C3-Cl4 178°; C1-C2-C5-C6 64°; C7-C8-S9-C10 50°; C14-C15-N16-N17 175°; C15-N16-N17-H40 -147°; C2 on C5 equatorial; S9 on C8 axial; C13 on C8 equatorial; C15 on C18 equatorial; hydrogen bond N16-H···O12 2.10 Å | 0.00
2: C1-C2-C3-Cl4 178°; C1-C2-C5-C6 65°; C7-C8-S9-C10 53°; C14-C15-N16-N17 66°; C15-N16-N17-H40 81°; C2 on C5 equatorial; S9 on C8 axial; C13 on C8 equatorial; C15 on C18 equatorial; hydrogen bond N16-H···O12 2.13 Å | 0.86
3: C1-C2-C3-Cl4 61°; C1-C2-C5-C6 -57°; C7-C8-S9-C10 54°; C14-C15-N16-N17 66°; C15-N16-N17-H40 -36°; C2 on C5 equatorial; S9 on C8 axial; C13 on C8 equatorial; C15 on C18 equatorial; hydrogen bond N16-H···O12 2.14 Å | 2.16
4: C1-C2-C3-Cl4 -44°; C1-C2-C5-C6 -156°; C7-C8-S9-C10 55°; C14-C15-N16-N17 65°; C15-N16-N17-H40 -90°; C2 on C5 equatorial; S9 on C8 axial; C13 on C8 equatorial; C15 on C18 equatorial; hydrogen bond N16-H···O12 2.12 Å | 2.78
5: C1-C2-C3-Cl4 -61°; C1-C2-C5-C6 43°; C7-C8-S9-C10 157°; C14-C15-N16-N17 72°; C15-N16-N17-H40 79°; C2 on C5 equatorial; S9 on C8 axial; C13 on C8 equatorial; C15 on C18 equatorial | 2.92